## Conformers, computed (isolated molecules, atoms numbered as in the SMILES, hydrogens last, machine-learned potential, ±0.1 kcal/mol)

### Cc1cc(P(C)C)ccc1C(=O)O

conformer,shape,ΔE (kcal/mol)
1,C3-C4-P5-C6 50°; C9-C10-C11-O12 178°; C10-C11-O13-H26 -180°,0.00
2,C3-C4-P5-C6 -50°; C9-C10-C11-O12 180°; C10-C11-O13-H26 180°,0.10
3,C3-C4-P5-C6 -169°; C9-C10-C11-O12 -6°; C10-C11-O13-H26 -180°,0.95
4,C3-C4-P5-C6 -49°; C9-C10-C11-O12 2°; C10-C11-O13-H26 180°,1.28
5,C3-C4-P5-C6 -49°; C9-C10-C11-O12 -142°; C10-C11-O13-H26 8°,5.26

### CC(C)c1cc(CCC(=O)c2ccncc2)no1

conformer,shape,ΔE (kcal/mol)
1,C1-C2-C4-C5 -7°; C5-C6-C7-C8 89°; C6-C7-C8-C9 -60°; C7-C8-C9-O10 -79°; C8-C9-C11-C12 -5°,0.00
2,C1-C2-C4-C5 -114°; C5-C6-C7-C8 -179°; C6-C7-C8-C9 -179°; C7-C8-C9-O10 0°; C8-C9-C11-C12 1°,0.29
3,C1-C2-C4-C5 116°; C5-C6-C7-C8 -76°; C6-C7-C8-C9 76°; C7-C8-C9-O10 8°; C8-C9-C11-C12 0°,0.36
4,C1-C2-C4-C5 118°; C5-C6-C7-C8 80°; C6-C7-C8-C9 -75°; C7-C8-C9-O10 -7°; C8-C9-C11-C12 2°,0.38
5,C1-C2-C4-C5 -8°; C5-C6-C7-C8 -82°; C6-C7-C8-C9 176°; C7-C8-C9-O10 -3°; C8-C9-C11-C12 177°,0.95

### CS(=O)(=O)c1coc(C=O)n1

conformer,shape,ΔE (kcal/mol)
1,C1-S2-C5-C6 123°; O7-C8-C9-O10 -1°,0.00
2,C1-S2-C5-C6 180°; O7-C8-C9-O10 0°,2.34
3,C1-S2-C5-C6 -180°; O7-C8-C9-O10 180°,3.91

### CC(=O)N/C=C/C=N/S

conformer,shape,ΔE (kcal/mol)
1,C1-C2-N4-C5 179°; C2-N4-C5-C6 -180°; C5-C6-C7-N8 180°; C7-N8-S9-H17 179°,0.00
2,C1-C2-N4-C5 0°; C2-N4-C5-C6 180°; C5-C6-C7-N8 -180°; C7-N8-S9-H17 180°,1.53
3,C1-C2-N4-C5 -178°; C2-N4-C5-C6 -1°; C5-C6-C7-N8 179°; C7-N8-S9-H17 180°,2.45
4,C1-C2-N4-C5 178°; C2-N4-C5-C6 -178°; C5-C6-C7-N8 7°; C7-N8-S9-H17 -176°,3.22
5,C1-C2-N4-C5 0°; C2-N4-C5-C6 180°; C5-C6-C7-N8 0°; C7-N8-S9-H17 180°,3.42

### CC(=O)N/C=C/C=N\S

conformer,shape,ΔE (kcal/mol)
1,C1-C2-N4-C5 179°; C2-N4-C5-C6 -179°; C5-C6-C7-N8 180°; C7-N8-S9-H17 -180°,0.00
2,C1-C2-N4-C5 0°; C2-N4-C5-C6 -180°; C5-C6-C7-N8 -180°; C7-N8-S9-H17 -180°,1.42
3,C1-C2-N4-C5 -178°; C2-N4-C5-C6 0°; C5-C6-C7-N8 179°; C7-N8-S9-H17 -179°,2.06
4,C1-C2-N4-C5 179°; C2-N4-C5-C6 -180°; C5-C6-C7-N8 2°; C7-N8-S9-H17 180°,3.23
5,C1-C2-N4-C5 0°; C2-N4-C5-C6 1°; C5-C6-C7-N8 -180°; C7-N8-S9-H17 -180°,4.19

### CC(=O)N/C=C\C=N\S

conformer,shape,ΔE (kcal/mol)
1,C1-C2-N4-C5 179°; C2-N4-C5-C6 180°; C5-C6-C7-N8 0°; C7-N8-S9-H17 -180°; hydrogen bond N4-H···N8 1.99 Å,0.00
2,C1-C2-N4-C5 1°; C2-N4-C5-C6 179°; C5-C6-C7-N8 0°; C7-N8-S9-H17 -179°; hydrogen bond N4-H···N8 2.01 Å,2.37
3,C1-C2-N4-C5 178°; C2-N4-C5-C6 -179°; C5-C6-C7-N8 -180°; C7-N8-S9-H17 180°,5.16
4,C1-C2-N4-C5 0°; C2-N4-C5-C6 180°; C5-C6-C7-N8 -180°; C7-N8-S9-H17 -180°,6.47